## Geometry and vibrations, calculated (gas phase, Å, at the energy minimum)

### C#C[C@]1(F)CC[C@H](Br)S1, C6H6BrFS

Frequencies (harmonic, cm-1): 46, 131, 138, 181, 196, 324, 353, 392, 450, 464, 527, 558, 628, 646, 661, 682, 722, 833, 931, 958, 1014, 1061, 1091, 1144, 1183, 1201, 1229, 1280, 1347, 1366, 1477, 1486, 2184, 3064, 3077, 3131, 3138, 3154, 3462
Zero-point energy: 2.846 eV
Entropy at 298.15 K (vibrations below 60 cm^-1 counted as 60): 402.1 J/(mol K)
Rotational constants (GHz): 1.927, 0.566, 0.528

15
C#C[C@]1(F)CC[C@H](Br)S1
C -1.6871 2.8470 -0.2989
C -0.8483 1.9851 -0.2530
C 0.1614 0.9367 -0.2110
F 1.2703 1.3763 -0.9309
C -0.2745 -0.3995 -0.7937
C 0.7246 -1.4139 -0.2642
C 0.7885 -1.1890 1.2388
Br -0.6674 -2.1633 2.1381
S 0.6687 0.5882 1.5031
H -2.4226 3.6119 -0.3366
H -1.2792 -0.6300 -0.4417
H -0.2822 -0.3258 -1.8793
H 0.4479 -2.4398 -0.4934
H 1.7120 -1.2108 -0.6815
H 1.6879 -1.5731 1.7044

### C#C[C@]1(F)CC[C@@H](Br)S1, C6H6BrFS

Frequencies (harmonic, cm-1): 41, 106, 145, 201, 215, 254, 343, 391, 431, 464, 504, 556, 640, 648, 659, 680, 754, 841, 943, 954, 1026, 1061, 1104, 1134, 1200, 1208, 1248, 1293, 1348, 1363, 1481, 1495, 2182, 3070, 3076, 3117, 3128, 3138, 3464
Zero-point energy: 2.846 eV
Entropy at 298.15 K (vibrations below 60 cm^-1 counted as 60): 403.8 J/(mol K)
Rotational constants (GHz): 2.667, 0.486, 0.464

15
C#C[C@]1(F)CC[C@@H](Br)S1
C -2.7789 1.4035 -1.2704
C -1.9619 0.7549 -0.6696
C -0.9548 -0.0070 0.0566
F -1.5339 -0.4932 1.2248
C 0.2831 0.7919 0.4477
C 1.3362 -0.2450 0.8050
C 1.3596 -1.2234 -0.3583
Br 2.1233 -2.9388 0.1478
S -0.3473 -1.3928 -0.9491
H -3.5044 1.9688 -1.8005
H 0.5938 1.3950 -0.4049
H 0.0332 1.4525 1.2761
H 1.0431 -0.7731 1.7109
H 2.3225 0.1883 0.9594
H 1.9863 -0.8815 -1.1756

### CC(C)N1CCN(c2ccccc2)CC1, C13H20N2

Frequencies (harmonic, cm-1): 23, 68, 74, 103, 159, 196, 216, 228, 238, 256, 275, 315, 335, 374, 420, 432, 442, 497, 522, 532, 558, 610, 625, 706, 734, 752, 760, 827, 874, 876, 888, 925, 943, 952, 956, 974, 990, 1004, 1012, 1054, 1069, 1079, 1109, 1114, 1117, 1151, 1154, 1173, 1208, 1210, 1218, 1239, 1258, 1272, 1295, 1330, 1337, 1356, 1368, 1376, 1388, 1391, 1402, 1404, 1418, 1425, 1433, 1490, 1491, 1495, 1500, 1510, 1512, 1514, 1520, 1529, 1545, 1622, 1655, 2944, 2965, 3013, 3026, 3030, 3034, 3039, 3057, 3063, 3094, 3100, 3105, 3113, 3115, 3131, 3178, 3183, 3200, 3208, 3214
Zero-point energy: 8.506 eV
Entropy at 298.15 K (vibrations below 60 cm^-1 counted as 60): 489.4 J/(mol K)
Rotational constants (GHz): 1.807, 0.278, 0.261

35
CC(C)N1CCN(c2ccccc2)CC1
C -1.5365 -2.2048 3.3853
C -0.3920 -1.3797 2.8173
C 0.7368 -2.2870 2.3220
N -0.8925 -0.4238 1.8261
C -1.3442 -1.0078 0.5597
C -0.4033 -0.7300 -0.6024
N -0.3113 0.7026 -0.7979
C 0.3014 1.2033 -1.9323
C 0.3143 2.5853 -2.1921
C 0.9073 3.0860 -3.3413
C 1.4973 2.2367 -4.2723
C 1.4825 0.8701 -4.0274
C 0.8995 0.3530 -2.8766
C -0.3897 1.5085 0.4147
C 0.0269 0.6846 1.6185
H -2.3161 -1.5540 3.7755
H -1.9777 -2.8460 2.6213
H -1.1778 -2.8504 4.1868
H 0.0052 -0.7611 3.6271
H 0.3752 -2.9831 1.5640
H 1.1338 -2.8780 3.1471
H 1.5607 -1.7154 1.8958
H -1.4638 -2.0844 0.6699
H -2.3262 -0.6029 0.3035
H -0.8127 -1.1851 -1.5058
H 0.5778 -1.1892 -0.4176
H -0.1684 3.2673 -1.5074
H 0.8955 4.1533 -3.5145
H 1.9548 2.6318 -5.1672
H 1.9397 0.1890 -4.7322
H 0.9265 -0.7129 -2.7099
H 0.2895 2.3550 0.3254
H -1.3997 1.9003 0.5686
H 0.0226 1.3145 2.5101
H 1.0644 0.3541 1.4579

### CSC[P@](C)c1cc(N(C)[C@H](C)Cl)cc(C[C@H](O)P(C)C)c1Cl, C16H27Cl2NOP2S

Frequencies (harmonic, cm-1): 25, 28, 29, 33, 36, 42, 54, 68, 81, 90, 107, 114, 128, 147, 151, 163, 173, 176, 186, 190, 199, 214, 224, 239, 245, 258, 264, 274, 278, 290, 300, 304, 317, 325, 342, 351, 388, 403, 413, 452, 478, 506, 549, 566, 584, 615, 628, 668, 680, 690, 711, 723, 731, 739, 766, 777, 787, 828, 833, 871, 875, 885, 896, 901, 909, 912, 922, 972, 981, 989, 991, 1020, 1045, 1058, 1073, 1085, 1139, 1141, 1147, 1168, 1184, 1189, 1214, 1228, 1255, 1276, 1286, 1295, 1311, 1320, 1323, 1326, 1355, 1356, 1366, 1392, 1410, 1427, 1433, 1452, 1464, 1465, 1471, 1473, 1473, 1476, 1477, 1480, 1486, 1488, 1492, 1492, 1502, 1512, 1526, 1605, 1631, 3007, 3026, 3032, 3036, 3037, 3041, 3046, 3053, 3054, 3099, 3111, 3113, 3116, 3124, 3125, 3131, 3131, 3133, 3133, 3134, 3141, 3148, 3158, 3160, 3191, 3233, 3785
Zero-point energy: 11.056 eV
Entropy at 298.15 K (vibrations below 60 cm^-1 counted as 60): 790.6 J/(mol K)
Rotational constants (GHz): 0.161, 0.122, 0.074

50
CSC[P@](C)c1cc(N(C)[C@H](C)Cl)cc(C[C@H](O)P(C)C)c1Cl
C 1.2086 -6.0423 0.7408
S -0.4120 -5.9494 -0.0395
C -0.4142 -4.1922 -0.4530
P -0.6493 -3.1504 1.0631
C -2.4592 -3.3666 1.2458
C -0.5453 -1.4910 0.2849
C -1.6693 -0.6785 0.1156
C -1.5649 0.6091 -0.4153
N -2.6930 1.4153 -0.6404
C -2.6070 2.8430 -0.3551
C -3.9706 0.8402 -0.5717
C -5.0368 1.6201 -1.3043
Cl -4.5692 0.6478 1.1939
C -0.2988 1.0839 -0.7694
C 0.8478 0.3138 -0.5986
C 2.1899 0.9059 -0.9251
C 2.8637 1.4706 0.3308
O 2.0513 2.4623 0.9512
P 4.5374 2.1591 -0.0727
C 4.9819 2.7941 1.5898
C 4.0466 3.7386 -0.8719
C 0.7025 -0.9694 -0.0659
Cl 2.1261 -1.9447 0.1723
H 1.3243 -7.0550 1.1188
H 1.2734 -5.3379 1.5673
H 1.9920 -5.8371 0.0141
H -1.2334 -4.0305 -1.1552
H 0.5213 -3.9333 -0.9475
H -2.8415 -2.7214 2.0356
H -3.0106 -3.1799 0.3232
H -2.6186 -4.4019 1.5457
H -2.6296 -1.0427 0.4420
H -1.6070 3.0883 -0.0146
H -3.3042 3.1023 0.4437
H -2.8333 3.4423 -1.2359
H -3.9251 -0.1848 -0.9226
H -4.7421 1.7325 -2.3478
H -5.9790 1.0822 -1.2526
H -5.1823 2.6039 -0.8666
H -0.1916 2.0635 -1.2144
H 2.8457 0.1581 -1.3699
H 2.0548 1.7143 -1.6451
H 3.0459 0.6462 1.0300
H 1.2207 2.0448 1.2002
H 5.1719 1.9556 2.2589
H 5.8995 3.3764 1.5130
H 4.1895 3.4142 2.0055
H 4.9361 4.3592 -0.9760
H 3.3004 4.2699 -0.2836
H 3.6568 3.5514 -1.8716

### CSC[P@](C)c1cc(N(C)[C@H](C)Cl)cc(C[C@@H](O)P(C)C)c1Cl, C16H27Cl2NOP2S

Frequencies (harmonic, cm-1): 20, 25, 28, 35, 40, 52, 67, 73, 84, 93, 102, 113, 127, 145, 152, 157, 172, 182, 187, 197, 199, 220, 224, 239, 248, 258, 266, 273, 282, 284, 289, 309, 321, 323, 342, 362, 391, 401, 409, 434, 467, 509, 547, 566, 589, 611, 634, 659, 670, 681, 700, 711, 729, 732, 748, 766, 786, 826, 830, 864, 883, 888, 896, 908, 910, 915, 963, 967, 980, 990, 994, 1032, 1040, 1058, 1072, 1077, 1139, 1143, 1146, 1156, 1168, 1193, 1211, 1217, 1255, 1271, 1293, 1306, 1310, 1320, 1323, 1328, 1343, 1356, 1365, 1406, 1410, 1425, 1434, 1454, 1464, 1466, 1471, 1472, 1473, 1477, 1482, 1483, 1487, 1492, 1492, 1499, 1502, 1512, 1526, 1609, 1633, 3024, 3026, 3031, 3034, 3040, 3044, 3046, 3049, 3052, 3096, 3100, 3109, 3112, 3116, 3124, 3127, 3128, 3128, 3130, 3131, 3140, 3147, 3154, 3159, 3175, 3229, 3821
Zero-point energy: 11.054 eV
Entropy at 298.15 K (vibrations below 60 cm^-1 counted as 60): 787.8 J/(mol K)
Rotational constants (GHz): 0.171, 0.135, 0.086

50
CSC[P@](C)c1cc(N(C)[C@H](C)Cl)cc(C[C@@H](O)P(C)C)c1Cl
C 2.7192 -2.3457 -4.3823
S 2.9829 -3.2059 -2.8222
C 1.9862 -2.1430 -1.7573
P 2.8192 -0.5125 -1.4583
C 4.0108 -1.0611 -0.1795
C 1.5021 0.2606 -0.4409
C 1.6202 0.4153 0.9411
C 0.6185 1.0357 1.6912
N 0.7048 1.1609 3.0897
C 0.2852 2.4135 3.7073
C 1.6570 0.4048 3.7864
C 1.3326 0.2021 5.2477
Cl 3.3663 1.1773 3.7274
C -0.5170 1.5032 1.0294
C -0.6683 1.3785 -0.3489
C -1.9490 1.8613 -0.9705
C -3.1194 0.9024 -0.7190
O -4.3515 1.5268 -1.0572
P -2.8568 -0.7831 -1.4824
C -4.4165 -1.5664 -0.9144
C -3.3338 -0.4158 -3.2201
C 0.3586 0.7657 -1.0667
Cl 0.2230 0.6239 -2.7978
H 1.6714 -2.3981 -4.6717
H 3.0306 -1.3064 -4.3007
H 3.3256 -2.8472 -5.1324
H 1.0063 -1.9877 -2.2083
H 1.8476 -2.6736 -0.8141
H 4.5368 -0.2059 0.2422
H 3.5473 -1.6363 0.6231
H 4.7399 -1.6929 -0.6864
H 2.5233 0.0863 1.4294
H -0.0643 3.0959 2.9397
H -0.5143 2.2588 4.4310
H 1.1349 2.8817 4.2075
H 1.8050 -0.5434 3.2810
H 0.3589 -0.2805 5.3335
H 2.0893 -0.4296 5.7039
H 1.3106 1.1472 5.7840
H -1.3213 1.9568 1.5943
H -1.8224 2.0182 -2.0421
H -2.2236 2.8209 -0.5294
H -3.1852 0.7172 0.3562
H -4.3345 1.7261 -1.9966
H -4.3421 -1.7975 0.1477
H -5.2759 -0.9185 -1.0823
H -4.5573 -2.5040 -1.4514
H -2.6055 0.2532 -3.6773
H -4.3357 0.0100 -3.3013
H -3.3195 -1.3490 -3.7821

### CSC[P@](C)c1cc(N(C)[C@@H](C)Cl)cc(C[C@H](O)P(C)C)c1Cl, C16H27Cl2NOP2S

Frequencies (harmonic, cm-1): 12, 24, 28, 30, 37, 57, 62, 69, 75, 87, 109, 129, 136, 153, 174, 180, 187, 194, 197, 208, 213, 217, 223, 225, 249, 258, 262, 268, 280, 280, 296, 310, 319, 325, 348, 365, 390, 410, 436, 449, 461, 499, 543, 556, 584, 611, 628, 638, 640, 694, 702, 705, 729, 731, 745, 761, 777, 829, 831, 869, 896, 902, 903, 911, 914, 921, 958, 970, 972, 986, 987, 1032, 1052, 1063, 1075, 1093, 1123, 1148, 1154, 1162, 1170, 1204, 1208, 1210, 1240, 1246, 1276, 1296, 1312, 1317, 1318, 1326, 1351, 1353, 1360, 1396, 1402, 1416, 1426, 1436, 1453, 1464, 1466, 1468, 1470, 1473, 1476, 1485, 1487, 1490, 1493, 1494, 1495, 1497, 1518, 1609, 1629, 3002, 3016, 3028, 3034, 3036, 3040, 3041, 3046, 3050, 3093, 3096, 3107, 3118, 3120, 3120, 3121, 3126, 3130, 3133, 3134, 3135, 3139, 3151, 3155, 3199, 3211, 3811
Zero-point energy: 11.044 eV
Entropy at 298.15 K (vibrations below 60 cm^-1 counted as 60): 781.7 J/(mol K)
Rotational constants (GHz): 0.169, 0.165, 0.108

50
CSC[P@](C)c1cc(N(C)[C@@H](C)Cl)cc(C[C@H](O)P(C)C)c1Cl
C -0.2816 -0.6287 -2.7791
S 0.5095 0.5917 -3.8472
C -0.4944 2.0632 -3.5261
P -0.0151 3.2189 -2.1510
C 1.7371 3.4962 -2.6018
C 0.1448 2.0163 -0.7805
C 1.3766 1.5442 -0.3282
C 1.4584 0.6035 0.6930
N 2.7520 0.1357 1.0933
C 2.9191 -1.3081 0.9916
C 3.3077 0.7088 2.2517
C 3.2572 2.2151 2.2965
Cl 2.4862 0.1041 3.8390
C 0.2950 0.1074 1.2674
C -0.9597 0.5513 0.8514
C -2.2013 -0.0459 1.4470
C -2.8271 -1.1197 0.5472
O -4.1014 -1.5066 1.0502
P -1.7339 -2.6103 0.3632
C -1.9808 -3.3876 2.0086
C -2.8647 -3.6514 -0.6383
C -1.0038 1.5127 -0.1579
Cl -2.5616 2.0758 -0.7022
H 0.0698 -1.6020 -3.1151
H -1.3633 -0.5865 -2.9016
H -0.0188 -0.4992 -1.7330
H -1.5322 1.7609 -3.3856
H -0.4577 2.6578 -4.4410
H 2.2641 2.5723 -2.8400
H 1.7453 4.1460 -3.4770
H 2.2476 4.0206 -1.7949
H 2.2975 1.8832 -0.7790
H 2.3276 -1.8524 1.7330
H 3.9698 -1.5502 1.1440
H 2.6222 -1.6272 -0.0042
H 4.3163 0.3275 2.3788
H 3.7479 2.5691 3.1984
H 3.7694 2.6187 1.4231
H 2.2283 2.5677 2.2985
H 0.3570 -0.6338 2.0518
H -1.9707 -0.4806 2.4203
H -2.9483 0.7340 1.6098
H -2.9321 -0.7095 -0.4644
H -4.6763 -0.7374 1.0220
H -1.4291 -2.8408 2.7729
H -1.5767 -4.3989 1.9718
H -3.0341 -3.4268 2.2814
H -2.9622 -3.2258 -1.6369
H -3.8499 -3.7279 -0.1820
H -2.4299 -4.6453 -0.7391